Deprotonation enthalpies, calculated (isolated molecules, 298.15 K, ±0.5 kcal/mol):

CSCOC(=O)CCO:

ion formed	atom	deprotonation enthalpy (kcal/mol)
CSCOC(=O)[CH-]CO	C	360.0
CSCOC(=O)CC[O-]	O	364.0

CSCOC(=O)CN:

ion formed	atom	deprotonation enthalpy (kcal/mol)
CSCOC(=O)[CH-]N	C	364.1
CSCOC(=O)C[NH-]	N	383.7

CSCOC(=O)CO:

ion formed	atom	deprotonation enthalpy (kcal/mol)
CSCOC(=O)[CH-]O	C	363.1
CSCOC(=O)C[O-]	O	364.3

CSCOC(=O)CSC:

ion formed	atom	deprotonation enthalpy (kcal/mol)
CS[CH-]C(=O)OCSC	C	353.8

N#CCC(=O)OCC=O:

ion formed	atom	deprotonation enthalpy (kcal/mol)
N#C[CH-]C(=O)OCC=O	C	331.9
N#CCC(=O)O[CH-]C=O	C	349.4

N#CCC(=O)OCCN:

ion formed	atom	deprotonation enthalpy (kcal/mol)
N#C[CH-]C(=O)OCCN	C	338.6
N#CCC(=O)OCC[NH-]	N	384.5

N#CCC(=O)OCF:

ion formed	atom	deprotonation enthalpy (kcal/mol)
N#C[CH-]C(=O)OCF	C	331.8

N#CCC(=O)OCN:

ion formed	atom	deprotonation enthalpy (kcal/mol)
N#C[CH-]C(=O)OCN	C	339.2

N#CCC(=O)OCO:

ion formed	atom	deprotonation enthalpy (kcal/mol)
N#C[CH-]C(=O)OCO	C	332.9

N#CCC(=O)OCS:

ion formed	atom	deprotonation enthalpy (kcal/mol)
N#C[CH-]C(=O)OCS	C	333.7
N#CCC(=O)OC[S-]	S	334.0

N#CCOC(=O)CBr:

ion formed	atom	deprotonation enthalpy (kcal/mol)
N#CCOC(=O)[CH-]Br	C	347.7
N#C[CH-]OC(=O)CBr	C	358.4

N#CCOC(=O)CC#N:

ion formed	atom	deprotonation enthalpy (kcal/mol)
N#C[CH-]C(=O)OCC#N	C	327.9
N#C[CH-]OC(=O)CC#N	C	354.8